Calculated conformers (isolated molecules, atoms numbered as in the SMILES, hydrogens last, ±0.4 kJ/mol)

CC(=O)C[SiH2]NC(C)=O:

conformer: shape | relative energy (kJ/mol)
1: C1-C2-C4-Si5 103°; C2-C4-Si5-N6 28°; C4-Si5-N6-C7 -66°; Si5-N6-C7-C8 170° | 0.0
2: C1-C2-C4-Si5 126°; C2-C4-Si5-N6 -28°; C4-Si5-N6-C7 -53°; Si5-N6-C7-C8 174° | 0.8
3: C1-C2-C4-Si5 -127°; C2-C4-Si5-N6 28°; C4-Si5-N6-C7 54°; Si5-N6-C7-C8 -179° | 1.0
4: C1-C2-C4-Si5 -93°; C2-C4-Si5-N6 139°; C4-Si5-N6-C7 -63°; Si5-N6-C7-C8 -177° | 3.6
5: C1-C2-C4-Si5 -92°; C2-C4-Si5-N6 139°; C4-Si5-N6-C7 -63°; Si5-N6-C7-C8 -177° | 3.8

CC(=O)C[SiH2]c1ccc(C)cc1:

1: C1-C2-C4-Si5 -100°; C2-C4-Si5-C6 50°; C4-Si5-C6-C7 92° | 0.0
2: C1-C2-C4-Si5 -91°; C2-C4-Si5-C6 -84°; C4-Si5-C6-C7 -147° | 2.7
3: C1-C2-C4-Si5 -74°; C2-C4-Si5-C6 -55°; C4-Si5-C6-C7 -18° | 4.1
4: C1-C2-C4-Si5 69°; C2-C4-Si5-C6 47°; C4-Si5-C6-C7 26° | 4.1
5: C1-C2-C4-Si5 -90°; C2-C4-Si5-C6 178°; C4-Si5-C6-C7 79° | 4.9